# Heats of reaction (computed, gas phase, 298.15 K, from a machine-learned potential, ±0.9 kcal/mol)

| reaction | type | reaction enthalpy (kcal/mol) | Gibbs energy of reaction (kcal/mol) |
| --- | --- | --- | --- |
| Cc1ccc(CPc2ccccc2)cc1Cl + Cl → Cc1ccc(CPc2ccccc2)cc1 + ClCl | reverse of the chlorination of the aromatic ring | 30.9 | 29.4 |
| Cc1ccc(C(Cl)Pc2ccccc2)cc1 + Cl → Cc1ccc(CPc2ccccc2)cc1 + ClCl | reverse of the chlorination of a saturated carbon | 27.0 | 26.2 |
| Cc1ccc(CPc2cccc([N+](=O)[O-])c2)cc1 + O → Cc1ccc(CPc2ccccc2)cc1 + O[N+](=O)[O-] | reverse of the nitration of the aromatic ring with nitric acid | 31.6 | 29.5 |
| ClCc1ccc(CPc2ccccc2)cc1 + Cl → Cc1ccc(CPc2ccccc2)cc1 + ClCl | reverse of the chlorination of a saturated carbon | 28.0 | 26.6 |
| CPc1ccccc1 + Cc1ccc(C)cc1 → Cc1ccc(CPc2ccccc2)cc1 + C | reverse of the exchange of groups with methane | -4.7 | -1.3 |
| Cc1ccc(CPc2ccccc2Cl)cc1 + Cl → Cc1ccc(CPc2ccccc2)cc1 + ClCl | reverse of the chlorination of the aromatic ring | 30.2 | 29.2 |
| Cc1ccc(CPc2ccc([N+](=O)[O-])cc2)cc1 + O → Cc1ccc(CPc2ccccc2)cc1 + O[N+](=O)[O-] | reverse of the nitration of the aromatic ring with nitric acid | 30.7 | 29.1 |